Conformers, computed (isolated molecules, atoms numbered as in the SMILES, hydrogens last, ±0.004 eV)

**CC(C)N(C(=O)O)C(F)(F)F**

| conformer | shape | energy above the lowest (eV) |
| --- | --- | --- |
| 1 | C1-C2-N4-C5 115°; C2-N4-C5-O6 1°; N4-C5-O7-H19 180°; C2-N4-C8-F9 -121° | 0.000 |
| 2 | C1-C2-N4-C5 111°; C2-N4-C5-O6 -173°; N4-C5-O7-H19 180°; C2-N4-C8-F9 -130° | 0.059 |
| 3 | C1-C2-N4-C5 133°; C2-N4-C5-O6 -2°; N4-C5-O7-H19 10°; C2-N4-C8-F9 25° | 0.202 |

**CC(C)N(C(=O)O)N(C)C**

| conformer | shape | energy above the lowest (eV) |
| --- | --- | --- |
| 1 | C1-C2-N4-C5 63°; C2-N4-C5-O6 0°; N4-C5-O7-H18 0°; C2-N4-N8-C9 63° | 0.000 |
| 2 | C1-C2-N4-C5 -119°; C2-N4-C5-O6 0°; N4-C5-O7-H18 -180°; C2-N4-N8-C9 114° | 0.001 |
| 3 | C1-C2-N4-C5 64°; C2-N4-C5-O6 -180°; N4-C5-O7-H18 180°; C2-N4-N8-C9 116° | 0.099 |
| 4 | C1-C2-N4-C5 -156°; C2-N4-C5-O6 10°; N4-C5-O7-H18 3°; C2-N4-N8-C9 53° | 0.123 |
| 5 | C1-C2-N4-C5 65°; C2-N4-C5-O6 180°; N4-C5-O7-H18 -180°; C2-N4-N8-C9 64° | 0.220 |

**CC(C)N(C(=O)O)c1ccc(C(F)(F)F)cc1**

| conformer | shape | energy above the lowest (eV) |
| --- | --- | --- |
| 1 | C1-C2-N4-C5 100°; C2-N4-C5-O6 3°; N4-C5-O7-H25 -180°; C2-N4-C8-C9 84°; C10-C11-C12-F13 121° | 0.000 |
| 2 | C1-C2-N4-C5 127°; C2-N4-C5-O6 -3°; N4-C5-O7-H25 179°; C2-N4-C8-C9 -90°; C10-C11-C12-F13 18° | 0.000 |
| 3 | C1-C2-N4-C5 -65°; C2-N4-C5-O6 3°; N4-C5-O7-H25 179°; C2-N4-C8-C9 53°; C10-C11-C12-F13 143° | 0.033 |
| 4 | C1-C2-N4-C5 -136°; C2-N4-C5-O6 -173°; N4-C5-O7-H25 178°; C2-N4-C8-C9 -87°; C10-C11-C12-F13 -142° | 0.055 |
| 5 | C1-C2-N4-C5 -64°; C2-N4-C5-O6 -179°; N4-C5-O7-H25 -179°; C2-N4-C8-C9 47°; C10-C11-C12-F13 79° | 0.080 |

**CC(C)N(C(=O)O)c1ccc(N)cc1**

| conformer | shape | energy above the lowest (eV) |
| --- | --- | --- |
| 1 | C1-C2-N4-C5 -141°; C2-N4-C5-O6 4°; N4-C5-O7-H22 -179°; C2-N4-C8-C9 -92°; C10-C11-N12-H25 -156° | 0.000 |
| 2 | C1-C2-N4-C5 114°; C2-N4-C5-O6 1°; N4-C5-O7-H22 -180°; C2-N4-C8-C9 89°; C10-C11-N12-H25 26° | 0.000 |
| 3 | C1-C2-N4-C5 65°; C2-N4-C5-O6 -1°; N4-C5-O7-H22 -179°; C2-N4-C8-C9 -68°; C10-C11-N12-H25 -158° | 0.059 |
| 4 | C1-C2-N4-C5 -145°; C2-N4-C5-O6 -174°; N4-C5-O7-H22 178°; C2-N4-C8-C9 86°; C10-C11-N12-H25 -157° | 0.072 |